Isomers of C12H18N4O2S (calculated, isolated molecules, 298.15 K, ±3 kJ/mol)

| isomer | enthalpy above the lowest of these (kJ/mol) |
| --- | --- |
| CO[C@H]1CC[C@H](C(=O)Nc2ncnc(S)n2)C[C@@H]1C | 0.0 |
| O=C(N[C@H]1CC[C@H]2S[C@@H](CCO)C[C@H]21)c1nc[nH]n1 | 35.2 |
| O=C(Nc1nnsn1)[C@]12CCCCC[C@@H]1CCOC2 | 121.8 |
| NC[C@]12CC[C@H](NS(=O)(=O)c3cncnc3)[C@H]1CC2 | 170.6 |
| Cc1nnncc1S(=O)(=O)N[C@H]1C[C@H]2CCCC[C@H]21 | 323.2 |